**Calculated geometry and vibrations of Cc1ccc([C@H](C=O)/C=C/[Si](C)(C)C)cc1, C14H20OSi (gas phase, Å, at the energy minimum)**

Harmonic vibrations (cm^-1): 16, 23, 31, 42, 55, 66, 84, 114, 143, 151, 170, 175, 183, 186, 200, 216, 230, 280, 306, 319, 343, 373, 413, 432, 522, 570, 630, 636, 667, 676, 697, 703, 715, 734, 758, 768, 793, 822, 827, 834, 855, 863, 866, 890, 945, 965, 986, 1004, 1014, 1021, 1042, 1065, 1080, 1131, 1204, 1208, 1226, 1244, 1283, 1286, 1287, 1294, 1299, 1328, 1346, 1360, 1416, 1418, 1445, 1458, 1461, 1462, 1470, 1471, 1479, 1496, 1502, 1555, 1623, 1659, 1666, 1775, 2929, 2988, 3026, 3026, 3029, 3040, 3105, 3107, 3108, 3109, 3110, 3113, 3114, 3116, 3129, 3149, 3166, 3169, 3182, 3186
Zero-point energy: 785 kJ/mol
Entropy at 298.15 K (vibrations below 60 cm^-1 counted as 60): 608.5 J/(mol K)
Rotational constants (GHz): 0.632, 0.255, 0.211

36
Cc1ccc([C@H](C=O)/C=C/[Si](C)(C)C)cc1
C 1.4242 -4.1988 2.6439
C 1.2175 -3.2751 1.4775
C 0.2391 -3.5297 0.5202
C 0.0686 -2.6839 -0.5716
C 0.8678 -1.5566 -0.7295
C 0.6700 -0.6137 -1.8896
C 2.0039 -0.3770 -2.5750
O 2.4865 0.7072 -2.7881
C -0.0150 0.6831 -1.5445
C -0.6058 0.9717 -0.3793
Si -1.4520 2.5926 -0.0272
C -1.3679 3.6848 -1.5382
C -0.6056 3.4250 1.4156
C -3.2362 2.2588 0.4200
C 1.8482 -1.2955 0.2296
C 2.0194 -2.1439 1.3143
H 1.6082 -3.6377 3.5588
H 2.2856 -4.8464 2.4772
H 0.5545 -4.8335 2.8009
H -0.3983 -4.3978 0.6276
H -0.7019 -2.8973 -1.3014
H 0.0634 -1.1375 -2.6410
H 2.5314 -1.3003 -2.8751
H -0.0050 1.4149 -2.3457
H -0.5747 0.2092 0.3974
H -1.8579 4.6394 -1.3408
H -1.8716 3.2240 -2.3891
H -0.3374 3.8927 -1.8281
H 0.4355 3.6494 1.1810
H -1.1032 4.3613 1.6733
H -0.6183 2.7861 2.2998
H -3.7608 3.1841 0.6634
H -3.3029 1.6005 1.2875
H -3.7647 1.7787 -0.4042
H 2.4715 -0.4152 0.1317
H 2.7835 -1.9236 2.0489